# Isomers, calculated (isolated molecules, 298.15 K)

## C13H18O2 (±1 kJ/mol)

isomer	relative enthalpy (kJ/mol)
O[C@H](Cc1ccccc1)[C@H](O)C1CCC1	2
O[C@@H](C1CCC1)[C@H](O)Cc1ccccc1	0

## C8H11BrO2 (±0.9 kJ/mol)

isomer	relative enthalpy (kJ/mol)
CC(=O)C[C@H]1CC[C@@H](Br)C1=O	0
CC(=O)C[C@H]1CC[C@H](Br)C1=O	0

## C12H13NO2 (±3 kJ/mol)

isomer	relative enthalpy (kJ/mol)
C=CC[C@H]1NC(=O)[C@H]1Oc1ccccc1	119
CC(=O)C[C@H]1NC(=O)[C@H]1c1ccccc1	0

## C13H17N3O4 (±1.3 kJ/mol)

isomer	relative enthalpy (kJ/mol)
CO[C@H]1O[C@H](N)OC[C@@H]1/C=N\c1ccccc1C(N)=O	15
CO[C@H]1O[C@H](N)OC[C@H]1/C=N\c1ccccc1C(N)=O	13
CO[C@H]1O[C@H](N)OC[C@@H]1/C=N/c1ccccc1C(N)=O	1
CO[C@H]1O[C@H](N)OC[C@H]1/C=N/c1ccccc1C(N)=O	0